Molecules relaxed and distorted: calculated positions (bohr); atoms in the order of the SMILES, hydrogens last

CC(=O)O/C=N\C(=O)C[N+](=O)[O-]

0.0099 hartree higher:
atom x y z
C1 4.245 -2.514 1.792
C2 2.466 -3.087 -0.335
O3 2.778 -4.379 -2.175
O4 0.132 -1.827 0.096
C5 -1.599 -1.933 -1.774
N6 -3.542 -0.658 -1.747
C7 -4.042 0.972 0.211
O8 -5.386 0.587 2.058
C9 -2.811 3.643 -0.173
N10 -0.015 3.487 -0.293
O11 0.863 3.111 -2.376
O12 1.163 3.773 1.656
H13 3.392 -3.138 3.607
H14 6.015 -3.439 1.468
H15 4.402 -0.440 1.910
H16 -1.194 -3.347 -3.340
H17 -3.573 4.443 -1.864
H18 -3.288 4.875 1.483

Relaxed:
atom x y z
C1 4.204 -2.472 1.783
C2 2.450 -3.112 -0.324
O3 2.835 -4.424 -2.114
O4 0.151 -1.892 0.066
C5 -1.602 -2.025 -1.811
N6 -3.560 -0.678 -1.753
C7 -3.986 1.013 0.235
O8 -5.334 0.568 2.004
C9 -2.866 3.652 -0.149
N10 -0.053 3.508 -0.322
O11 0.867 3.143 -2.407
O12 1.129 3.692 1.648
H13 3.384 -3.091 3.565
H14 6.009 -3.383 1.469
H15 4.417 -0.427 1.873
H16 -1.192 -3.326 -3.329
H17 -3.529 4.453 -1.916
H18 -3.326 4.802 1.479

C=C[C@H](COC)O/C=C/C(F)F

0.0415 hartree higher:
atom x y z
C1 0.828 -0.236 -4.341
C2 0.582 -1.517 -2.193
C3 0.627 -0.720 0.395
C4 2.981 -0.878 1.834
O5 5.001 0.300 0.587
C6 7.315 -0.177 1.818
O7 -1.394 -1.318 1.913
C8 -3.765 -0.516 1.472
C9 -4.578 1.117 -0.270
C10 -7.290 1.769 -0.344
F11 -8.304 1.240 -2.654
F12 -7.635 4.302 0.006
H13 0.888 -1.187 -6.145
H14 0.993 1.802 -4.344
H15 0.427 -3.560 -2.199
H16 0.373 1.737 0.205
H17 3.265 -2.929 1.943
H18 2.771 -0.157 3.763
H19 7.294 0.547 3.755
H20 7.722 -2.204 1.871
H21 8.783 0.781 0.752
H22 -5.064 -1.383 2.793
H23 -3.375 1.992 -1.663
H24 -8.406 0.780 1.077

Relaxed:
atom x y z
C1 0.828 -0.236 -4.341
C2 0.582 -1.517 -2.193
C3 0.584 -0.310 0.363
C4 2.981 -0.878 1.834
O5 5.001 0.300 0.587
C6 7.315 -0.177 1.818
O7 -1.394 -1.318 1.913
C8 -3.765 -0.516 1.472
C9 -4.578 1.117 -0.270
C10 -7.290 1.769 -0.344
F11 -8.304 1.240 -2.654
F12 -7.635 4.302 0.006
H13 0.888 -1.187 -6.145
H14 0.993 1.802 -4.344
H15 0.427 -3.560 -2.199
H16 0.373 1.737 0.205
H17 3.265 -2.929 1.943
H18 2.771 -0.157 3.763
H19 7.294 0.547 3.755
H20 7.722 -2.204 1.871
H21 8.783 0.781 0.752
H22 -5.064 -1.383 2.793
H23 -3.375 1.992 -1.663
H24 -8.406 0.780 1.077

CC1=CCC[C@H]1C(=O)O

0.2028 hartree higher:
atom x y z
C1 -1.089 -0.810 4.253
C2 -0.417 0.253 1.300
C3 0.914 2.694 0.935
C4 1.169 3.345 -1.558
C5 -0.712 1.074 -2.666
C6 -1.246 -0.749 -1.020
C7 0.573 -2.782 -1.271
O8 2.193 -2.506 -2.915
O9 0.052 -4.972 -0.015
H10 -2.914 -0.736 4.177
H11 -0.015 -2.693 4.305
H12 -0.329 0.365 5.797
H13 1.781 3.585 2.677
H14 3.387 2.801 -2.097
H15 1.395 5.172 -1.825
H16 -2.107 2.574 -3.094
H17 -0.071 0.693 -4.876
H18 -3.390 -1.413 -0.873
H19 0.870 -6.360 -0.934

Relaxed:
atom x y z
C1 -0.934 -0.727 4.036
C2 -0.324 0.491 1.569
C3 0.977 2.617 1.176
C4 1.262 3.245 -1.579
C5 -0.693 1.498 -2.834
C6 -1.105 -0.666 -0.951
C7 0.577 -2.904 -1.510
O8 2.398 -2.895 -2.871
O9 -0.156 -4.990 -0.228
H10 -2.972 -0.936 4.261
H11 -0.123 -2.617 4.152
H12 -0.215 0.397 5.601
H13 1.792 3.740 2.676
H14 3.173 2.819 -2.228
H15 0.905 5.233 -1.985
H16 -2.473 2.509 -3.056
H17 -0.091 0.817 -4.677
H18 -3.050 -1.347 -0.894
H19 1.053 -6.290 -0.652

COc1ccc(COC(C)=S)cc1

0.2790 hartree higher:
atom x y z
C1 -4.202 -0.789 -7.745
O2 -1.816 0.016 -7.099
C3 -1.181 0.236 -4.569
C4 -3.211 0.285 -2.768
C5 -2.034 0.742 0.122
C6 0.003 1.338 0.590
C7 0.951 1.886 3.004
O8 2.098 -0.500 3.800
C9 2.883 -0.437 6.412
C10 3.627 -2.865 7.153
S11 3.128 2.240 8.077
C12 2.010 1.763 -1.941
C13 0.914 0.972 -4.112
H14 -5.798 0.824 -6.957
H15 -4.893 -2.489 -6.468
H16 -4.464 -1.026 -9.614
H17 -5.173 -0.143 -3.205
H18 -3.463 0.405 1.644
H19 2.507 3.384 3.224
H20 -0.453 2.526 4.074
H21 4.554 -3.024 8.972
H22 5.375 -3.505 5.914
H23 2.108 -4.383 7.067
H24 3.915 2.124 -1.190
H25 2.463 1.330 -5.645

Relaxed:
atom x y z
C1 -4.368 -0.841 -7.554
O2 -1.860 -0.105 -6.992
C3 -1.307 0.365 -4.531
C4 -3.038 0.191 -2.558
C5 -2.249 0.721 -0.102
C6 0.225 1.415 0.419
C7 1.059 1.922 3.064
O8 2.016 -0.418 4.094
C9 2.870 -0.408 6.459
C10 3.773 -2.997 7.160
S11 2.933 2.046 8.325
C12 1.934 1.586 -1.587
C13 1.188 1.069 -4.034
H14 -5.714 0.629 -7.023
H15 -4.861 -2.600 -6.596
H16 -4.432 -1.122 -9.582
H17 -4.976 -0.341 -2.897
H18 -3.601 0.585 1.427
H19 2.565 3.325 3.154
H20 -0.486 2.568 4.262
H21 4.444 -3.021 9.093
H22 5.287 -3.557 5.881
H23 2.233 -4.342 6.927
H24 3.870 2.130 -1.215
H25 2.497 1.198 -5.597